## Computed geometry of C=CC/C=C/OCC(=C)C, C9H14O (isolated molecules, Å, at the energy minimum)

Rotational constants (GHz): 1.807, 0.864, 0.695

24
C=CC/C=C/OCC(=C)C C9H14O
C -2.284 -1.230 0.159
H 2.134 1.701 -1.544
C 1.349 1.902 0.943
H 3.188 0.324 -1.176
H -2.899 -1.366 1.053
C 0.131 -1.762 0.141
C -2.900 -0.135 -0.670
H 1.523 0.042 -1.642
H -1.195 1.072 -0.964
C 2.174 0.716 -1.085
C 1.872 -0.502 1.134
C 1.755 0.779 0.351
H -0.667 -0.097 1.154
H -3.959 -0.243 -0.878
H -2.766 1.672 -1.735
C -0.863 -0.973 0.552
H 1.322 -0.434 2.077
H 1.328 2.843 0.410
H -2.351 -2.173 -0.391
O 1.459 -1.648 0.401
H 1.034 1.910 1.979
C -2.251 0.926 -1.147
H 2.921 -0.695 1.358
H -0.054 -2.629 -0.480